## Computed geometry (gas phase, Å, at the energy minimum)

### CC(=O)C[C@H](N=O)C(F)F, C5H7F2NO2

Rotational constants (GHz): 1.617, 1.021, 0.772

17
C5H7F2NO2
C 0.191 1.520 -1.440
H -1.279 -1.111 0.121
C 0.347 -0.431 1.285
C -0.816 0.864 -0.523
H 1.599 -1.530 2.620
H 2.148 -1.491 0.929
O -2.826 -0.030 -1.131
H 0.213 -1.018 -0.790
H -0.960 1.532 0.334
F 1.390 1.597 -0.813
C -0.387 -0.500 -0.042
C 1.279 -1.570 1.584
N -2.126 0.939 -1.253
F 0.369 0.755 -2.549
H 0.798 -2.523 1.369
H -0.106 2.516 -1.761
O 0.166 0.482 2.059

### O=C(/C=C/[C@H](O)C1CC1)B(O)O, C7H11BO4

Rotational constants (GHz): 1.770, 0.392, 0.379

23
C7H11BO4
H 0.341 -2.382 -0.634
O -0.390 3.200 1.803
H -2.701 -0.190 3.195
H 0.405 2.103 -0.336
O -1.081 -0.801 -2.247
C -0.525 0.214 -0.146
C 1.897 -1.958 -2.153
C 2.304 -1.367 -0.832
C -0.002 -0.376 -1.419
H 2.667 -0.350 -0.826
B -1.682 1.335 2.595
H 1.982 -1.336 -3.031
H 2.760 -2.016 -0.101
C -0.721 2.050 1.511
H 2.079 -3.009 -2.318
O -2.004 2.088 3.667
H -1.168 -0.422 0.451
H -1.576 2.948 3.574
C 0.852 -1.578 -1.147
O -2.144 0.068 2.456
H -1.668 -0.053 -2.377
C -0.233 1.457 0.259
H 0.606 0.373 -1.941

### OCC/N=C/[SiH3], C3H9NOSi

Rotational constants (GHz): 7.842, 1.090, 1.005

15
C3H9NOSi
H 1.126 -1.029 -1.266
O -1.124 1.307 -2.165
C 0.531 -0.467 1.076
H 1.181 -1.334 0.882
C -0.536 0.024 -2.175
H -1.266 -0.742 -1.894
H -0.779 -1.265 3.347
N 0.182 0.289 0.109
C 0.649 -0.043 -1.228
Si -0.063 -0.089 2.815
H 1.104 0.170 3.682
H -0.212 -0.173 -3.195
H -1.219 1.549 -1.239
H -0.948 1.085 2.774
H 1.374 0.718 -1.523

### OCC/N=C\[SiH3], C3H9NOSi

Rotational constants (GHz): 8.695, 1.185, 1.089

15
C3H9NOSi
H 0.763 0.395 -0.773
H -0.979 2.080 -1.570
H 0.296 -2.587 0.957
C 1.000 -1.745 -0.608
H 1.953 -1.759 -1.135
H 0.318 2.839 0.303
N -0.481 -0.431 0.759
Si -0.971 2.251 -0.104
H -2.168 0.471 1.341
H 0.206 -1.961 -1.330
C 0.762 -0.377 0.006
C -1.252 0.587 0.760
H 1.567 -0.165 0.712
O 1.059 -2.740 0.390
H -2.075 3.143 0.292